Calculated isomers of C13H17NO (gas phase, 298.15 K, ±1 kJ/mol):

isomer: relative enthalpy (kJ/mol)
- C=C(CN)CO/C=C/Cc1ccccc1: 1
- C=C(CN)CO/C=C\Cc1ccccc1: 0